# Acidities of COC(=O)C(O)C1CC1 (calculated, gas phase, 298.15 K, ±2 kJ/mol)

ion formed           atom  deprotonation enthalpy (kJ/mol)
COC(=O)C([O-])C1CC1  O     1538
COC(=O)[C-](O)C1CC1  C     1552